Conformers, calculated (isolated molecules, atoms numbered as in the SMILES, hydrogens last, from a machine-learned potential, ±0.004 eV):

C=C[C@H](OC/C=C/C#N)[Si](C)(C)C:

conformer: shape, relative energy (eV)
1: C1-C2-C3-O4 17°; C2-C3-O4-C5 77°; C3-O4-C5-C6 -172°; O4-C5-C6-C7 2°; C2-C3-Si10-C11 -173°, 0.000
2: C1-C2-C3-O4 17°; C2-C3-O4-C5 74°; C3-O4-C5-C6 86°; O4-C5-C6-C7 6°; C2-C3-Si10-C11 67°, 0.018
3: C1-C2-C3-O4 -136°; C2-C3-O4-C5 68°; C3-O4-C5-C6 -176°; O4-C5-C6-C7 1°; C2-C3-Si10-C11 180°, 0.019
4: C1-C2-C3-O4 -134°; C2-C3-O4-C5 65°; C3-O4-C5-C6 69°; O4-C5-C6-C7 -122°; C2-C3-Si10-C11 179°, 0.050

C=C[C@H](OC/C=C\C#N)[Si](C)(C)C:

1: C1-C2-C3-O4 17°; C2-C3-O4-C5 78°; C3-O4-C5-C6 80°; O4-C5-C6-C7 -119°; C2-C3-Si10-C11 -171°, 0.000
2: C1-C2-C3-O4 17°; C2-C3-O4-C5 78°; C3-O4-C5-C6 -173°; O4-C5-C6-C7 -133°; C2-C3-Si10-C11 69°, 0.009
3: C1-C2-C3-O4 17°; C2-C3-O4-C5 76°; C3-O4-C5-C6 -176°; O4-C5-C6-C7 139°; C2-C3-Si10-C11 -173°, 0.012
4: C1-C2-C3-O4 19°; C2-C3-O4-C5 75°; C3-O4-C5-C6 179°; O4-C5-C6-C7 -4°; C2-C3-Si10-C11 -58°, 0.013
5: C1-C2-C3-O4 15°; C2-C3-O4-C5 102°; C3-O4-C5-C6 -66°; O4-C5-C6-C7 118°; C2-C3-Si10-C11 67°, 0.031

CC(=O)C1=CCC[C@H]1c1ccc(Cl)cc1:

1: C1-C2-C4-C5 -6°; C7-C8-C9-C10 43°, 0.000
2: C1-C2-C4-C5 -5°; C7-C8-C9-C10 52°, 0.001
3: C1-C2-C4-C5 179°; C7-C8-C9-C10 -98°, 0.050
4: C1-C2-C4-C5 159°; C7-C8-C9-C10 73°, 0.056